**Computed torsional energies (gas phase, the rest relaxed at each angle, atoms numbered as in the SMILES, hydrogens last, machine-learned potential, ±0.1 kcal/mol)**

ClCc1cccc2ccccc12:

Cl1-C2-C3-C4 angle (degrees): relative energy (kcal/mol)
-150: 5.2
-120: 0.5
-90: 0.5
-60: 2.5
-30: 2.2
0: 1.3
30: 2.2
60: 2.5
90: 0.5
120: 0.5
150: 5.2
180: 9.3

O=[N+]([O-])C[SiH3]:

O1-N2-C4-Si5 angle (degrees): relative energy (kcal/mol)
-150: 0.2
-120: 0.1
-90: 0.0
-60: 0.1
-30: 0.2
0: 0.3
30: 0.2
60: 0.1
90: 0.0
120: 0.1
150: 0.2
180: 0.3